# Computed tautomeric equilibria (gas phase, 298.15 K, ±1.5 kJ/mol)

{"tautomer_a": "O=CC1C=CC=N1", "tautomer_b": "O=Cc1ccc[nH]1", "delta_h_a_to_b_kj_per_mol": -99.7, "delta_g_a_to_b_kj_per_mol": -96.9}
{"tautomer_a": "OC=C1C=CC=N1", "tautomer_b": "O=Cc1ccc[nH]1", "delta_h_a_to_b_kj_per_mol": -67.6, "delta_g_a_to_b_kj_per_mol": -68.4}
{"tautomer_a": "C=CC1CN1C(=C)O", "tautomer_b": "C=CC1CN1C(C)=O", "delta_h_a_to_b_kj_per_mol": -92.4, "delta_g_a_to_b_kj_per_mol": -95.3}
{"tautomer_a": "CC(O)=C1CCC1", "tautomer_b": "acetylcyclobutane (CC(=O)C1CCC1)", "delta_h_a_to_b_kj_per_mol": -47.8, "delta_g_a_to_b_kj_per_mol": -48.1}
{"tautomer_a": "C=C(O)C1CCC1", "tautomer_b": "acetylcyclobutane (CC(=O)C1CCC1)", "delta_h_a_to_b_kj_per_mol": -49.0, "delta_g_a_to_b_kj_per_mol": -52.5}
{"tautomer_a": "N=C(O)n1cncn1", "tautomer_b": "NC(=O)n1cncn1", "delta_h_a_to_b_kj_per_mol": -66.4, "delta_g_a_to_b_kj_per_mol": -68.7}
{"tautomer_a": "C1=CC2=NCNC2=CN1", "tautomer_b": "c1cc2c(cn1)NCN2", "delta_h_a_to_b_kj_per_mol": -33.3, "delta_g_a_to_b_kj_per_mol": -31.0}
{"tautomer_a": "COC1=NCC(=S)C=C1", "tautomer_b": "COc1ccc(S)cn1", "delta_h_a_to_b_kj_per_mol": -86.4, "delta_g_a_to_b_kj_per_mol": -87.6}